## Tautomeric equilibria (computed, gas phase, 298.15 K, machine-learned potential, ±2 kJ/mol)

| tautomer A | tautomer B | ΔH (A to B) (kJ/mol) | ΔG (A to B) (kJ/mol) |
| --- | --- | --- | --- |
| NCC(O)=Nc1cccc(F)c1 | NCC(=O)Nc1cccc(F)c1 | -57 | -57 |
| NC=C(O)Nc1cccc(F)c1 | NCC(=O)Nc1cccc(F)c1 | -99 | -98 |
| N=CC(O)Nc1cccc(F)c1 | NCC(=O)Nc1cccc(F)c1 | -92 | -92 |